Tautomeric equilibria (computed, isolated molecules, 298.15 K, ±0.014 to 0.04 eV)

| tautomer A | tautomer B | ΔH (A to B) (eV) | ΔG (A to B) (eV) |
| --- | --- | --- | --- |
| CN=c1cccc2[nH]cccc1-2 | CNc1cccc2ncccc12 | -1.127 | -1.109 |
| CNc1ccccc1CNC1=CC(C(F)(F)NC)C(=O)N=N1 | CNc1ccccc1CNc1cc(C(F)(F)NC)c(O)nn1 | -1.273 | -1.243 |
| CNc1ccccc1CN=c1cc(C(F)(F)NC)c(O)n[nH]1 | CNc1ccccc1CNc1cc(C(F)(F)NC)c(O)nn1 | -0.349 | -0.381 |
| CNc1ccccc1CN=c1cc(C(F)(F)NC)c(=O)[nH][nH]1 | CNc1ccccc1CNc1cc(C(F)(F)NC)c(O)nn1 | -0.468 | -0.478 |
| CNc1ccccc1CNc1cc(C(F)(F)NC)c(=O)[nH]n1 | CNc1ccccc1CNc1cc(C(F)(F)NC)c(O)nn1 | 0.223 | 0.221 |
| CN=c1cccn[nH]1 | CNc1cccnn1 | -0.338 | -0.333 |
| CN=C1CC=CS1 | CNc1cccs1 | -0.262 | -0.227 |
| CN=c1cc[nH]c(Br)c1 | CNc1ccnc(Br)c1 | -0.765 | -0.759 |
| CNc1ccnc(N=Nc2nnnc(C(C)=O)c2C(=N)O)n1 | CNc1ccnc(N=Nc2nnnc(C(C)=O)c2C(N)=O)n1 | -0.554 | -0.576 |
| CN=c1ccnc(N=Nc2nnnc(C(C)=O)c2C(N)=O)[nH]1 | CNc1ccnc(N=Nc2nnnc(C(C)=O)c2C(N)=O)n1 | -0.613 | -0.639 |
| CN=c1cc[nH]c(N=Nc2nnnc(C(C)=O)c2C(=N)O)n1 | CNc1ccnc(N=Nc2nnnc(C(C)=O)c2C(N)=O)n1 | -1.486 | -1.520 |
| C=C(O)c1nnnc(N=Nc2nccc(NC)n2)c1C(=N)O | CNc1ccnc(N=Nc2nnnc(C(C)=O)c2C(N)=O)n1 | -0.990 | -1.054 |
| CNc1cc[nH]c(=S)c1 | CNc1ccnc(S)c1 | 0.022 | 0.010 |
| CN=C1C=CNC(=S)C1 | CNc1ccnc(S)c1 | -0.662 | -0.657 |
| CN=C1C=CN=C(S)C1 | CNc1ccnc(S)c1 | -1.032 | -1.018 |
| CN=c1cc[nH]cc1 | CNc1ccncc1 | -0.652 | -0.647 |
| CN=c1cc[nH]cc1Cl | CNc1ccncc1Cl | -0.801 | -0.802 |
| CN=c1ccnc[nH]1 | CNc1ccncn1 | -0.565 | -0.583 |
| CN=c1cc[nH]cn1 | CNc1ccncn1 | -0.748 | -0.742 |